Reaction enthalpies from bond strengths (calculated, gas phase, 298.15 K, bond dissociation enthalpies in kcal/mol, ±0.6 kcal/mol)

COc1ccc2ccc(NC(C)=O)cc2n1 + F → CC(=O)F + COc1ccc2ccc(N)cc2n1
Broken: C-N in COc1ccc2ccc(NC(C)=O)cc2n1 82.5, F-H in F 136.3
Formed: C-F in CC(=O)F 121.7, N-H in COc1ccc2ccc(N)cc2n1 90.9
ΔH = 218.8 - 212.6 = 6.2 kcal/mol